Computed torsional energies (isolated molecules, the rest relaxed at each angle, atoms numbered as in the SMILES, hydrogens last, ±0.4 kJ/mol)

O=C[N+](=O)[O-]

{"o1_c2_n3_o4_angle_degrees": 0, "relative_energy_kj_per_mol": 0.0}
{"o1_c2_n3_o4_angle_degrees": 30, "relative_energy_kj_per_mol": 2.9}
{"o1_c2_n3_o4_angle_degrees": 60, "relative_energy_kj_per_mol": 9.1}
{"o1_c2_n3_o4_angle_degrees": 90, "relative_energy_kj_per_mol": 13.0}
{"o1_c2_n3_o4_angle_degrees": 120, "relative_energy_kj_per_mol": 9.1}
{"o1_c2_n3_o4_angle_degrees": 150, "relative_energy_kj_per_mol": 2.7}
{"o1_c2_n3_o4_angle_degrees": 180, "relative_energy_kj_per_mol": 0.0}
{"o1_c2_n3_o4_angle_degrees": 210, "relative_energy_kj_per_mol": 2.7}
{"o1_c2_n3_o4_angle_degrees": 240, "relative_energy_kj_per_mol": 9.1}
{"o1_c2_n3_o4_angle_degrees": 270, "relative_energy_kj_per_mol": 13.0}
{"o1_c2_n3_o4_angle_degrees": 300, "relative_energy_kj_per_mol": 9.1}
{"o1_c2_n3_o4_angle_degrees": 330, "relative_energy_kj_per_mol": 2.9}

N#Cc1ccc(CC(=O)F)cc1

{"c5_c6_c7_c8_angle_degrees": 0, "relative_energy_kj_per_mol": 5.4}
{"c5_c6_c7_c8_angle_degrees": 30, "relative_energy_kj_per_mol": 3.2}
{"c5_c6_c7_c8_angle_degrees": 60, "relative_energy_kj_per_mol": 0.8}
{"c5_c6_c7_c8_angle_degrees": 90, "relative_energy_kj_per_mol": 0.0}
{"c5_c6_c7_c8_angle_degrees": 120, "relative_energy_kj_per_mol": 0.7}
{"c5_c6_c7_c8_angle_degrees": 150, "relative_energy_kj_per_mol": 3.0}
{"c5_c6_c7_c8_angle_degrees": 180, "relative_energy_kj_per_mol": 5.4}
{"c5_c6_c7_c8_angle_degrees": 210, "relative_energy_kj_per_mol": 3.0}
{"c5_c6_c7_c8_angle_degrees": 240, "relative_energy_kj_per_mol": 0.7}
{"c5_c6_c7_c8_angle_degrees": 270, "relative_energy_kj_per_mol": 0.0}
{"c5_c6_c7_c8_angle_degrees": 300, "relative_energy_kj_per_mol": 0.8}
{"c5_c6_c7_c8_angle_degrees": 330, "relative_energy_kj_per_mol": 3.2}

O=C=NC[SiH3]

{"c2_n3_c4_si5_angle_degrees": 0, "relative_energy_kj_per_mol": 1.8}
{"c2_n3_c4_si5_angle_degrees": 30, "relative_energy_kj_per_mol": 1.2}
{"c2_n3_c4_si5_angle_degrees": 60, "relative_energy_kj_per_mol": 0.1}
{"c2_n3_c4_si5_angle_degrees": 90, "relative_energy_kj_per_mol": 0.2}
{"c2_n3_c4_si5_angle_degrees": 120, "relative_energy_kj_per_mol": 1.5}
{"c2_n3_c4_si5_angle_degrees": 150, "relative_energy_kj_per_mol": 2.9}
{"c2_n3_c4_si5_angle_degrees": 180, "relative_energy_kj_per_mol": 3.4}
{"c2_n3_c4_si5_angle_degrees": 210, "relative_energy_kj_per_mol": 2.9}
{"c2_n3_c4_si5_angle_degrees": 240, "relative_energy_kj_per_mol": 1.5}
{"c2_n3_c4_si5_angle_degrees": 270, "relative_energy_kj_per_mol": 0.2}
{"c2_n3_c4_si5_angle_degrees": 300, "relative_energy_kj_per_mol": 0.1}
{"c2_n3_c4_si5_angle_degrees": 330, "relative_energy_kj_per_mol": 1.2}